# Geometry, computed (gas phase, Å, at the energy minimum)

18
C5H9BO3
C 1.108 -0.623 -0.542
C -1.006 -0.243 -1.594
C -0.940 0.469 -0.230
H 2.113 -0.982 -0.365
O -1.899 -0.003 0.733
H -1.915 -0.837 -1.664
O 0.041 1.185 2.578
H -1.044 0.499 -2.390
H 2.427 1.201 2.810
H 0.095 -2.157 -1.648
B 0.949 0.794 1.639
C 0.468 0.234 0.265
O 2.279 0.880 1.918
H 0.793 -0.915 -2.658
H -1.179 1.528 -0.320
C 0.281 -1.083 -1.710
H -0.857 0.988 2.289
H -1.713 -0.934 0.888
SMILES: OB(O)C1=CCC[C@H]1O

21
C7H7O6P
H 1.023 1.945 3.021
C -1.190 -2.944 -0.386
O 1.365 3.275 0.799
H 3.911 2.781 0.892
O 1.436 1.304 2.436
C -1.648 0.714 -1.226
C -0.956 -1.488 -0.552
O 3.528 1.991 1.282
C 0.280 -0.986 -0.151
C -1.925 -0.641 -1.087
H -2.393 1.376 -1.643
C 0.529 0.365 -0.301
O -2.421 -3.326 -0.781
O 1.792 0.824 0.061
H -2.879 -1.042 -1.392
C -0.417 1.229 -0.838
P 1.963 1.986 1.117
H -0.186 2.280 -0.935
H 1.027 -1.644 0.265
H -2.460 -4.279 -0.634
O -0.381 -3.722 0.053
SMILES: O=C(O)c1cccc(OP(=O)(O)O)c1

45
C13H27NO3Si
H -1.822 0.921 2.458
C 0.291 -0.549 -0.901
H 5.004 1.399 0.267
H -4.285 2.593 0.553
H -0.207 -0.838 1.638
C 1.767 0.387 1.046
H 3.666 0.644 2.060
C 1.517 -1.070 -3.019
C -2.741 0.338 2.374
H -2.609 2.574 -0.004
H 1.579 1.120 -0.934
Si -3.344 0.301 0.608
H 0.948 1.033 1.374
H -5.726 -0.178 1.068
O 0.441 -1.502 1.892
H 2.605 -1.718 -0.889
O -0.809 0.103 -0.278
H 3.627 1.885 -0.712
O 2.685 -0.461 -2.492
H -4.826 -1.676 0.847
H -3.901 2.031 -1.074
H 0.128 0.555 -2.727
C 2.728 -0.641 -1.073
H 0.299 -1.595 -0.574
H 2.452 -1.593 1.579
H -0.613 -1.049 -2.812
H 2.926 2.162 1.576
N 3.985 -0.214 -0.540
C -2.051 -0.581 -0.446
H -5.293 -0.710 -0.553
C 0.239 -0.488 -2.424
C 1.571 0.137 -0.451
C 3.109 1.134 1.259
H -2.540 -0.665 2.753
H -1.941 -1.631 -0.136
C 1.711 -0.864 1.911
H -2.353 -0.591 -1.499
H 1.549 -0.915 -4.095
H 1.965 -0.583 2.939
C -3.557 2.036 -0.039
H -3.484 0.798 3.028
H 1.553 -2.150 -2.827
H 4.719 -0.369 -1.215
C -4.942 -0.656 0.478
C 3.981 1.135 0.006
SMILES: C[Si](C)(C)CO[C@H]1CCO[C@H]2NCC[C@H](CO)[C@H]12

45
C13H27NO3Si
O -0.336 -0.606 0.293
H 0.710 -4.691 -0.659
H -0.251 -3.621 -1.686
H -1.265 2.929 3.010
H -0.326 -0.935 -1.508
H 2.132 2.385 -3.114
C -0.674 0.784 0.365
H -0.165 0.804 2.435
H -1.978 3.032 1.393
H 2.627 4.455 -1.762
H -1.904 0.679 2.146
C 1.968 2.409 -2.034
H -0.322 -3.055 3.158
C 1.746 3.842 -1.577
N 1.402 3.947 -0.167
H -1.860 -5.433 1.029
H -0.103 1.874 -2.209
H -0.579 3.453 -0.406
H 1.159 -2.994 -0.842
H 1.399 1.278 0.387
C 0.288 -3.272 2.280
C 1.075 0.112 -2.233
H 2.192 3.678 0.410
H -2.834 -4.135 1.712
H 1.077 -2.521 2.224
C -1.431 -1.500 0.529
C 0.290 3.099 0.172
Si -0.737 -3.250 0.722
H 2.874 2.013 -1.563
H 0.759 -4.244 2.432
C 0.784 1.505 -1.679
H -1.965 -1.233 1.446
C -2.195 -4.407 0.870
O 0.057 3.310 1.542
H -2.158 -1.425 -0.293
C 0.507 1.604 -0.164
C -1.120 2.657 1.967
H 1.513 0.227 -3.224
H -2.806 -4.394 -0.034
H -1.555 0.964 -0.268
C 0.314 -3.678 -0.754
H 0.925 4.281 -2.150
H 1.818 -0.388 -1.599
C -0.985 1.159 1.808
O -0.067 -0.699 -2.406
SMILES: C[Si](C)(C)CO[C@H]1CCO[C@H]2NCC[C@@H](CO)[C@H]12

45
C13H27NO3Si
H 1.667 -4.165 -1.639
H 0.231 2.391 2.988
C 1.289 1.340 -1.554
H 1.052 -1.817 1.856
H -0.699 -1.964 2.019
H 0.388 -5.878 0.760
H -0.030 3.194 -2.521
C -0.228 1.369 -1.389
C -1.872 3.317 -1.484
H 1.541 2.897 -0.400
H -1.424 -4.427 -1.427
H -0.480 -5.031 2.037
H -1.845 1.125 -0.050
C 0.120 -1.921 1.287
H -1.268 2.109 -3.156
O -0.070 -0.817 0.407
N -1.276 3.801 -0.248
H 1.404 0.293 2.506
C -0.189 0.436 1.055
C -0.795 1.418 0.049
C -1.422 -3.571 -0.751
H -1.555 -2.667 -1.347
C 0.356 -4.954 1.339
C -0.832 2.511 -2.241
H -2.283 -3.666 -0.087
H -0.565 0.409 -1.785
H -2.780 2.720 -1.319
H -1.826 4.513 0.202
H -0.914 0.332 1.879
H 1.697 0.475 -1.024
H 1.923 0.893 0.932
O 0.493 3.203 1.112
C -0.816 2.812 0.673
H 1.890 2.772 2.502
H -1.436 2.775 1.582
H 1.497 1.190 -2.616
H 2.567 -3.309 -0.388
H 1.558 -2.406 -1.518
C 1.120 0.928 1.666
H 1.276 -4.899 1.922
O 1.959 2.531 -1.193
C 1.626 -3.329 -0.940
H -2.164 4.187 -2.070
Si 0.170 -3.474 0.215
C 0.947 2.355 2.158
SMILES: C[Si](C)(C)CO[C@H]1CCO[C@H]2NCC[C@@H](CO)[C@@H]12

14
C3H7BO3
H 1.529 -1.639 1.966
H -0.567 0.198 -3.494
H -1.123 1.529 0.245
O 1.078 -1.010 2.527
O -0.857 0.904 -1.634
H 0.832 -0.010 -2.413
H -0.594 -1.059 -2.233
H -0.206 0.724 3.487
O -0.374 0.819 2.548
C -0.604 0.768 -0.321
B 0.302 -0.122 1.826
C 0.165 -0.149 0.288
H 0.676 -0.899 -0.304
C -0.256 -0.054 -2.487
SMILES: CO/C=C/B(O)O